**Bond dissociation enthalpies, calculated (gas phase, 298.15 K, ±0.02 eV)**

C#CCC#CCC(=O)O:

| bond | radicals formed | bond dissociation enthalpy (eV) |
| --- | --- | --- |
| C-H | [C]#CCC#CCC(=O)O + [H] (hydrogen atom) | 5.791 |
| C-C | [C]#CCC#C + [CH2]C(=O)O | 5.154 |
| C-C | C#C[CH2] + [C]#CCC(=O)O | 4.830 |
| C-C | [C]#C + [CH2]C#CCC(=O)O | 4.818 |
| O-H | C#CCC#CCC([O])=O + [H] (hydrogen atom) | 4.750 |
| C-O | C#CCC#CC[C]=O + [OH] (hydroxyl radical) | 4.726 |
| C-H | C#CCC#C[CH]C(=O)O + [H] (hydrogen atom) | 3.707 |
| C-H | C#C[CH]C#CCC(=O)O + [H] (hydrogen atom) | 3.500 |
| C-C | C#CCC#C[CH2] + O=[C]O | 3.435 |

C#CCC#CCC(=O)OC:

| bond | radicals formed | bond dissociation enthalpy (eV) |
| --- | --- | --- |
| C-H | [C]#CCC#CCC(=O)OC + [H] (hydrogen atom) | 5.789 |
| C-C | [C]#CCC#C + [CH2]C(=O)OC | 5.161 |
| C-C | C#C[CH2] + [C]#CCC(=O)OC | 4.825 |
| C-C | [C]#C + [CH2]C#CCC(=O)OC | 4.812 |
| C-O | C#CCC#CC[C]=O + C[O] (methoxy radical) | 4.339 |
| C-H | C#CCC#CCC(=O)O[CH2] + [H] (hydrogen atom) | 4.319 |
| C-O | C#CCC#CCC([O])=O + [CH3] (methyl radical) | 3.804 |
| C-H | C#CCC#C[CH]C(=O)OC + [H] (hydrogen atom) | 3.686 |
| C-H | C#C[CH]C#CCC(=O)OC + [H] (hydrogen atom) | 3.499 |
| C-C | C#CCC#C[CH2] + CO[C]=O | 3.478 |

C#CCC#CCC1CC1:

| bond | radicals formed | bond dissociation enthalpy (eV) |
| --- | --- | --- |
| C-H | [C]#CCC#CCC1CC1 + [H] (hydrogen atom) | 5.786 |
| C-C | [C]#CCC#C + [CH2]C1CC1 | 5.306 |
| C-C | [C]#C + [CH2]C#CCC1CC1 | 4.801 |
| C-C | C#C[CH2] + [C]#CCC1CC1 | 4.793 |
| C-H | C#CCC#CCC1[CH]C1 + [H] (hydrogen atom) | 4.721 |
| C-H | C#CCC#CC[C]1CC1 + [H] (hydrogen atom) | 4.633 |
| C-C | C#CCC#C[CH2] + [CH]1CC1 | 3.799 |
| C-H | C#CCC#C[CH]C1CC1 + [H] (hydrogen atom) | 3.742 |
| C-H | C#C[CH]C#CCC1CC1 + [H] (hydrogen atom) | 3.481 |

C#CCC#CCC=O:

| bond | radicals formed | bond dissociation enthalpy (eV) |
| --- | --- | --- |
| C-H | [C]#CCC#CCC=O + [H] (hydrogen atom) | 5.795 |
| C-C | [C]#CCC#C + [CH2]C=O | 5.064 |
| C-C | C#C[CH2] + [C]#CCC=O | 4.817 |
| C-C | [C]#C + [CH2]C#CCC=O | 4.810 |
| C-H | C#CCC#CC[C]=O + [H] (hydrogen atom) | 3.906 |
| C-H | C#CCC#C[CH]C=O + [H] (hydrogen atom) | 3.582 |
| C-H | C#C[CH]C#CCC=O + [H] (hydrogen atom) | 3.501 |
| C-C | C#CCC#C[CH2] + [CH]=O (formyl radical) | 3.084 |

C#CCC#CCOC(C)=O:

| bond | radicals formed | bond dissociation enthalpy (eV) |
| --- | --- | --- |
| C-H | [C]#CCC#CCOC(C)=O + [H] (hydrogen atom) | 5.792 |
| C-C | [C]#CCC#C + [CH2]OC(C)=O | 5.264 |
| C-C | C#C[CH2] + [C]#CCOC(C)=O | 4.821 |
| C-C | [C]#C + [CH2]C#CCOC(C)=O | 4.801 |
| C-O | C#CCC#CC[O] + C[C]=O (acetyl radical) | 4.330 |
| C-H | C#CCC#CCOC([CH2])=O + [H] (hydrogen atom) | 4.274 |
| C-C | C#CCC#CCO[C]=O + [CH3] (methyl radical) | 4.097 |
| C-H | C#CCC#C[CH]OC(C)=O + [H] (hydrogen atom) | 3.789 |
| C-H | C#C[CH]C#CCOC(C)=O + [H] (hydrogen atom) | 3.501 |
| C-O | C#CCC#C[CH2] + CC([O])=O | 3.228 |

C#CCC#CCS:

| bond | radicals formed | bond dissociation enthalpy (eV) |
| --- | --- | --- |
| C-H | [C]#CCC#CCS + [H] (hydrogen atom) | 5.792 |
| C-C | [C]#CCC#C + [CH2]S | 5.071 |
| C-C | C#C[CH2] + [C]#CCS | 4.807 |
| C-C | [C]#C + [CH2]C#CCS | 4.789 |
| S-H | C#CCC#CC[S] + [H] (hydrogen atom) | 3.799 |
| C-H | C#CCC#C[CH]S + [H] (hydrogen atom) | 3.627 |
| C-H | C#C[CH]C#CCS + [H] (hydrogen atom) | 3.479 |
| C-S | C#CCC#C[CH2] + [SH] (sulfanyl radical) | 2.675 |